**Conformers of O=C(Cc1cn[nH]n1)[C@@H]1CC[C@@H]2[C@@H](CS[C@H]2C(F)(F)F)C1 (computed, gas phase, atoms numbered as in the SMILES, hydrogens last, ±0.1 kcal/mol)**

conformer: shape, relative energy (kcal/mol)
1: O1-C2-C3-C4 -137°; C2-C3-C4-C5 85°; O1-C2-C9-C10 8°; S15-C16-C17-F18 -56°; C2 on C9 equatorial; C16 on C12 equatorial; C14 on C13 axial, 0.00
2: O1-C2-C3-C4 -125°; C2-C3-C4-C5 87°; O1-C2-C9-C10 72°; S15-C16-C17-F18 -175°; C2 on C9 equatorial; C16 on C12 equatorial; C14 on C13 axial, 0.30
3: O1-C2-C3-C4 17°; C2-C3-C4-C5 -44°; O1-C2-C9-C10 30°; S15-C16-C17-F18 66°; C2 on C9 equatorial; C16 on C12 equatorial; C14 on C13 axial, 1.00
4: O1-C2-C3-C4 146°; C2-C3-C4-C5 118°; O1-C2-C9-C10 114°; S15-C16-C17-F18 -175°; C2 on C9 equatorial; C16 on C12 equatorial; C14 on C13 axial, 1.09
5: O1-C2-C3-C4 133°; C2-C3-C4-C5 123°; O1-C2-C9-C10 58°; S15-C16-C17-F18 -175°; C2 on C9 equatorial; C16 on C12 equatorial; C14 on C13 axial, 1.17